# Conformers, computed (gas phase, atoms numbered as in the SMILES, hydrogens last, ±0.4 kJ/mol)

## CC(C)/N=C/C=C/Cl

conformer,shape,energy above the lowest (kJ/mol)
1,C1-C2-N4-C5 -120°; N4-C5-C6-C7 -180°,0.0
2,C1-C2-N4-C5 -120°; N4-C5-C6-C7 1°,8.7
3,C1-C2-N4-C5 -63°; N4-C5-C6-C7 -180°,13.1
4,C1-C2-N4-C5 -64°; N4-C5-C6-C7 1°,22.6

18
CC(C)/N=C/C=C/Cl conformer 1, 0.0 kJ/mol
C 0.791 1.498 -1.639
C -0.244 0.529 -1.090
C -1.656 1.053 -1.302
N -0.019 0.371 0.339
C 0.249 -0.800 0.760
C 0.485 -1.055 2.173
C 0.773 -2.284 2.605
Cl 1.061 -2.652 4.258
H 0.635 1.654 -2.706
H 1.800 1.117 -1.488
H 0.708 2.457 -1.129
H -0.139 -0.438 -1.602
H -1.847 1.210 -2.363
H -1.781 2.001 -0.780
H -2.393 0.351 -0.917
H 0.311 -1.659 0.081
H 0.420 -0.217 2.853
H 0.846 -3.138 1.948

18
CC(C)/N=C/C=C/Cl conformer 2, 8.7 kJ/mol
C -0.290 -2.048 -0.849
C 0.369 -1.134 0.172
C 0.037 -1.565 1.592
N -0.124 0.219 -0.031
C 0.730 1.116 -0.320
C 0.359 2.518 -0.550
C -0.900 2.944 -0.447
Cl -1.344 4.581 -0.719
H 0.045 -3.075 -0.710
H -0.046 -1.737 -1.864
H -1.373 -2.014 -0.732
H 1.459 -1.165 0.032
H 0.382 -2.583 1.769
H -1.040 -1.528 1.748
H 0.511 -0.906 2.319
H 1.795 0.877 -0.412
H 1.146 3.212 -0.812
H -1.718 2.290 -0.187

18
CC(C)/N=C/C=C/Cl conformer 3, 13.1 kJ/mol
C 1.625 1.397 0.177
C 1.513 -0.090 -0.137
C 1.566 -0.942 1.125
N 0.313 -0.383 -0.934
C -0.819 -0.143 -0.400
C -2.051 -0.413 -1.126
C -3.238 -0.155 -0.573
Cl -4.728 -0.452 -1.375
H 1.576 1.987 -0.737
H 0.819 1.719 0.836
H 2.571 1.606 0.675
H 2.356 -0.368 -0.769
H 0.772 -0.664 1.819
H 1.453 -1.997 0.880
H 2.520 -0.804 1.633
H -0.930 0.268 0.609
H -1.966 -0.828 -2.120
H -3.351 0.260 0.417

18
CC(C)/N=C/C=C/Cl conformer 4, 22.6 kJ/mol
C 0.268 1.851 -1.057
C 0.195 1.273 0.350
C -1.169 1.502 0.987
N 0.572 -0.147 0.367
C -0.168 -0.963 -0.271
C 0.120 -2.402 -0.318
C 1.165 -2.936 0.315
Cl 1.513 -4.618 0.267
H 1.241 1.655 -1.505
H -0.499 1.414 -1.698
H 0.110 2.929 -1.029
H 0.943 1.778 0.963
H -1.964 1.065 0.381
H -1.210 1.055 1.979
H -1.366 2.569 1.080
H -1.059 -0.644 -0.819
H -0.548 -3.035 -0.887
H 1.857 -2.346 0.895

## CC(C)/N=C/C=C\Cl

conformer,shape,energy above the lowest (kJ/mol)
1,C1-C2-N4-C5 -119°; N4-C5-C6-C7 -180°,0.0
2,C1-C2-N4-C5 64°; N4-C5-C6-C7 180°,12.7
3,C1-C2-N4-C5 -119°; N4-C5-C6-C7 -7°,19.6

18
CC(C)/N=C/C=C\Cl conformer 1, 0.0 kJ/mol
C -1.227 1.611 1.172
C -0.912 0.174 0.787
C -0.978 -0.747 1.996
N 0.439 0.127 0.248
C 0.571 -0.271 -0.956
C 1.894 -0.342 -1.557
C 2.164 -0.740 -2.802
Cl 0.965 -1.247 -3.934
H -1.170 2.266 0.304
H -0.510 1.962 1.914
H -2.229 1.679 1.593
H -1.637 -0.165 0.034
H -0.243 -0.434 2.737
H -0.764 -1.777 1.715
H -1.969 -0.709 2.448
H -0.284 -0.568 -1.568
H 2.724 -0.045 -0.930
H 3.164 -0.774 -3.201

18
CC(C)/N=C/C=C\Cl conformer 2, 12.7 kJ/mol
C -1.800 0.618 -0.960
C -0.498 1.306 -0.567
C 0.552 1.203 -1.665
N 0.007 0.798 0.717
C 0.342 -0.432 0.768
C 0.846 -0.985 2.015
C 1.229 -2.250 2.207
Cl 1.192 -3.465 0.981
H -1.631 -0.434 -1.191
H -2.224 1.094 -1.844
H -2.526 0.679 -0.152
H -0.709 2.362 -0.397
H 0.760 0.161 -1.913
H 1.483 1.673 -1.353
H 0.199 1.699 -2.568
H 0.272 -1.110 -0.084
H 0.911 -0.303 2.852
H 1.595 -2.614 3.153

18
CC(C)/N=C/C=C\Cl conformer 3, 19.6 kJ/mol
C 1.578 1.084 1.101
C 1.186 0.151 -0.034
C 1.633 0.701 -1.380
N -0.263 0.025 -0.045
C -0.743 -1.139 0.142
C -2.172 -1.446 0.170
C -3.223 -0.617 0.142
Cl -3.164 1.090 0.062
H 1.095 2.051 0.967
H 2.658 1.229 1.116
H 1.268 0.678 2.063
H 1.654 -0.831 0.128
H 1.159 1.665 -1.561
H 1.354 0.026 -2.188
H 2.714 0.833 -1.394
H -0.083 -2.001 0.294
H -2.421 -2.497 0.239
H -4.230 -1.002 0.179

## CC(C)/N=C/C=C/P(C)C

conformer,shape,energy above the lowest (kJ/mol)
1,C1-C2-N4-C5 -119°; N4-C5-C6-C7 -179°; C6-C7-P8-C9 -122°,0.0
2,C1-C2-N4-C5 121°; N4-C5-C6-C7 180°; C6-C7-P8-C9 -132°,10.8
3,C1-C2-N4-C5 -120°; N4-C5-C6-C7 -2°; C6-C7-P8-C9 -132°,12.1

## CC(C)/N=C/C=C\P(C)C

conformer,shape,energy above the lowest (kJ/mol)
1,C1-C2-N4-C5 -120°; N4-C5-C6-C7 180°; C6-C7-P8-C9 -129°,0.0
2,C1-C2-N4-C5 -118°; N4-C5-C6-C7 -178°; C6-C7-P8-C9 -137°,0.1
3,C1-C2-N4-C5 -66°; N4-C5-C6-C7 -180°; C6-C7-P8-C9 -128°,12.4

## CC(C)/N=C\C=C/P(C)C

conformer,shape,energy above the lowest (kJ/mol)
1,C1-C2-N4-C5 -87°; N4-C5-C6-C7 175°; C6-C7-P8-C9 -121°,0.0
2,C1-C2-N4-C5 -101°; N4-C5-C6-C7 -167°; C6-C7-P8-C9 73°,0.5
3,C1-C2-N4-C5 -89°; N4-C5-C6-C7 -175°; C6-C7-P8-C9 -178°,0.7
4,C1-C2-N4-C5 -129°; N4-C5-C6-C7 166°; C6-C7-P8-C9 -72°,0.9
5,C1-C2-N4-C5 -115°; N4-C5-C6-C7 166°; C6-C7-P8-C9 -73°,1.2

## CC(C)/N=C\C=C\P(C)C

conformer,shape,energy above the lowest (kJ/mol)
1,C1-C2-N4-C5 -88°; N4-C5-C6-C7 178°; C6-C7-P8-C9 22°,0.0
2,C1-C2-N4-C5 -150°; N4-C5-C6-C7 -179°; C6-C7-P8-C9 129°,2.1
3,C1-C2-N4-C5 -89°; N4-C5-C6-C7 176°; C6-C7-P8-C9 124°,2.3
4,C1-C2-N4-C5 -66°; N4-C5-C6-C7 -180°; C6-C7-P8-C9 123°,16.9
5,C1-C2-N4-C5 -65°; N4-C5-C6-C7 -179°; C6-C7-P8-C9 -130°,19.0